Computed dissociation curves (gas phase, molecules kept rigid in the shapes that they have in contact, zero with the same shapes far apart, machine-learned potential, ±0.4 kJ/mol)

**CSCCF and CN, C···N**

distance (Å)	interaction energy (kJ/mol)
2.86	-10
3.06	-19
3.26	-21
3.46	-19
3.66	-17
3.96	-14
4.26	-11
4.76	-7
5.26	-4
6.26	-2
7.26	-1
9.26	0

**[SiH3]OCBr and C1CO1, Si···O**

distance (Å)	interaction energy (kJ/mol)
2.66	-18
2.86	-25
3.06	-27
3.26	-26
3.46	-24
3.76	-19
4.06	-15
4.56	-10
5.06	-6
6.06	-3
7.06	-1
9.06	0

**C=CS and FC(F)F, S···C**

distance (Å)	interaction energy (kJ/mol)
3.32	-7
3.52	-12
3.72	-14
3.92	-13
4.12	-11
4.42	-9
4.72	-7
5.22	-4
5.72	-3
6.72	-1
7.72	-1
9.72	0

**CC(=O)O and CP, H···P**

distance (Å)	interaction energy (kJ/mol)
1.99	-12
2.19	-26
2.39	-29
2.59	-27
2.79	-24
3.09	-18
3.39	-13
3.89	-8
4.39	-5
5.39	-2
6.39	-1
8.39	0

**CCC(C)(C)S and COC=O, S···O**

distance (Å)	interaction energy (kJ/mol)
3.21	-8
3.41	-13
3.61	-14
3.81	-13
4.01	-12
4.31	-9
4.61	-7
5.11	-5
5.61	-3
6.61	-1
7.61	-1
9.61	0

**C[N+](C)(C)C and O=c1cccc[nH]1, C···O**

distance (Å)	interaction energy (kJ/mol)
2.76	-72
2.96	-85
3.16	-89
3.36	-86
3.56	-82
3.86	-72
4.16	-63
4.66	-50
5.16	-40
6.16	-28
7.16	-20
9.16	-12